Calculated electron affinities of radicals (gas phase, 298.15 K, machine-learned potential, ±1.8 kJ/mol):

radical: anion, electron affinity (kJ/mol)
C#CCC[O]: C#CCC[O-], 200.7
[C]#CCCOC: [C-]#CCCOC, 284.4
[C]#CCCSC: [C-]#CCCSC, 296.3
[C]#CCCO: [C-]#CCCO, 310.1
[C]#CCCN[N+](=O)[O-]: [C-]#CCCN[N+](=O)[O-], 344.6